# Calculated bond strengths of COC(=O)C(O)C(NO)c1cccnc1 (isolated molecules, 298.15 K, some bonds left out, ±3 kJ/mol)

| bond | radicals formed | bond dissociation enthalpy (kJ/mol) |
| --- | --- | --- |
| C-H | COC(=O)C(O)C(NO)c1c[c]cnc1 + hydrogen atom ([H]) | 472.8 |
| C-H | COC(=O)C(O)C(NO)c1[c]ccnc1 + hydrogen atom ([H]) | 468.9 |
| O-H | COC(=O)C([O])C(NO)c1cccnc1 + hydrogen atom ([H]) | 454.3 |
| C-H | COC(=O)C(O)C(NO)c1cc[c]nc1 + hydrogen atom ([H]) | 449.0 |
| C-H | COC(=O)C(O)C(NO)c1[c]nccc1 + hydrogen atom ([H]) | 446.0 |
| C-O | methoxy radical (C[O]) + O=[C]C(O)C(NO)c1cccnc1 | 424.7 |
| C-C | COC(=O)C(O)[CH]NO + [c]1cccnc1 | 413.4 |
| C-O | COC(=O)[CH]C(NO)c1cccnc1 + hydroxyl radical ([OH]) | 382.0 |
| C-O | methyl radical ([CH3]) + [O]C(=O)C(O)C(NO)c1cccnc1 | 380.2 |
| C-C | CO[C]=O + O[CH]C(NO)c1cccnc1 | 373.1 |
| C-H | COC(=O)C(O)[C](NO)c1cccnc1 + hydrogen atom ([H]) | 361.5 |
| C-H | COC(=O)[C](O)C(NO)c1cccnc1 + hydrogen atom ([H]) | 355.9 |
| N-H | COC(=O)C(O)C([N]O)c1cccnc1 + hydrogen atom ([H]) | 346.9 |
| O-H | COC(=O)C(O)C(N[O])c1cccnc1 + hydrogen atom ([H]) | 318.4 |
| N-O | COC(=O)C(O)C([NH])c1cccnc1 + hydroxyl radical ([OH]) | 269.6 |
| C-C | COC(=O)[CH]O + ON[CH]c1cccnc1 | 256.6 |
| C-N | COC(=O)C(O)[CH]c1cccnc1 + [NH]O | 253.4 |